Reaction thermochemistry, calculated (gas phase, 298.15 K, from a machine-learned potential, ±0.02 eV)

reaction	type	heat of reaction (eV)
CCC=NCC(N)=O + chlorine (ClCl) = CCC=NC(Cl)C(N)=O + hydrogen chloride (Cl)	chlorination of a saturated carbon	-1.146
CCC=NCC(N)=O + chlorine (ClCl) = CC(Cl)C=NCC(N)=O + hydrogen chloride (Cl)	chlorination of a saturated carbon	-1.259
CCC=NCC(N)=O + hydrogen ([H][H]) = CCCNCC(N)=O	hydrogenation of the C=N bond	-0.856
CCC=NCC(N)=O + water (O) = CCC=NCC(=O)O + ammonia (N)	hydrolysis of the C(=O)-N bond	0.171
CCC=NCC1CC1 + hydrogen ([H][H]) = CCCNCC1CC1	hydrogenation of the C=N bond	-0.845
CCC=NCC1CC1 + hydrogen ([H][H]) = CCC=NCC(C)C	opening of the three-membered ring with hydrogen	-1.651
CCC=NCC1CC1 + methane (C) = methylcyclopropane (CC1CC1) + CCC=NC	exchange of groups with methane	0.206
CCC=NCC1CC1 + chlorine (ClCl) = CC(Cl)C=NCC1CC1 + hydrogen chloride (Cl)	chlorination of a saturated carbon	-1.302
CCC=NCCC(C)=O + methanol (CO) = CCC=NCCC(C)(O)OC	addition of methanol to the carbonyl group	-0.470
CCC=NCCC(C)=O + chlorine (ClCl) = CCC=NCCC(=O)CCl + hydrogen chloride (Cl)	chlorination of a saturated carbon	-1.073
CCC=NCCC(C)=O + hydroxylamine (NO) = CCC=NCCC(C)=NO + water (O)	oxime formation	-0.443
CCC=NCCC(C)=O + methane (C) = C=NCCC(C)=O + propane (CCC)	exchange of groups with methane	0.375
CCC=NCCF + chlorine (ClCl) = CC(Cl)C=NCCF + hydrogen chloride (Cl)	chlorination of a saturated carbon	-1.293
CCC=NCCF + chlorine (ClCl) = CCC=NC(Cl)CF + hydrogen chloride (Cl)	chlorination of a saturated carbon	-1.296
CCC=NCCF + hydrogen ([H][H]) = CCCNCCF	hydrogenation of the C=N bond	-0.825
CCC=NCCF + methane (C) = ethane (CC) + CC=NCCF	exchange of groups with methane	0.111
CCC=NC[SiH3] + chlorine (ClCl) = CCC=NC([SiH3])Cl + hydrogen chloride (Cl)	chlorination of a saturated carbon	-1.386
CCC=NC[SiH3] + chlorine (ClCl) = CC(Cl)C=NC[SiH3] + hydrogen chloride (Cl)	chlorination of a saturated carbon	-1.312
CCC=NC[SiH3] + methane (C) = ethane (CC) + CC=NC[SiH3]	exchange of groups with methane	0.097
CCC=NC[SiH3] + hydrogen ([H][H]) = CCCNC[SiH3]	hydrogenation of the C=N bond	-0.809
CCCN=CC1CC1 + hydrogen ([H][H]) = CCCNCC1CC1	hydrogenation of the C=N bond	-0.787
CCCN=CC1CC1 + chlorine (ClCl) = CC(Cl)CN=CC1CC1 + hydrogen chloride (Cl)	chlorination of a saturated carbon	-1.396
CCCN=CC1CC1 + chlorine (ClCl) = CCCN=CC1CC1Cl + hydrogen chloride (Cl)	chlorination of a saturated carbon	-1.220
CCCN=CC1CC1 + methane (C) = C=NCCC + methylcyclopropane (CC1CC1)	exchange of groups with methane	0.416